# Vibrations, computed (isolated molecules, harmonic)

## CO/C=C\N(C)C, C5H11NO

Vibrational wavenumbers, cm⁻¹: 38, 58, 163, 186, 225, 245, 270, 335, 369, 431, 564, 730, 767, 839, 893, 998, 1083, 1088, 1127, 1148, 1181, 1185, 1219, 1274, 1307, 1383, 1431, 1450, 1474, 1491, 1495, 1501, 1501, 1512, 1515, 1528, 1734, 2967, 2971, 3011, 3075, 3083, 3092, 3130, 3148, 3160, 3176, 3195
Zero-point energy: 417 kJ/mol
Entropy at 298.15 K (vibrations below 60 cm^-1 counted as 60): 383.7 J/(mol K)
Rotational constants (GHz): 6.465, 1.409, 1.218

## CN(C)CN(C)[C@H]1C[C@H](C#N)C[C@H](Nc2cnccn2)N1, C14H23N7

Vibrational wavenumbers, cm⁻¹: 32, 40, 46, 50, 63, 78, 93, 129, 136, 152, 176, 197, 236, 249, 258, 267, 273, 304, 322, 356, 366, 394, 400, 420, 424, 444, 470, 487, 522, 531, 547, 559, 571, 596, 632, 695, 731, 768, 810, 846, 858, 872, 884, 900, 927, 931, 945, 975, 977, 1015, 1021, 1034, 1056, 1065, 1072, 1082, 1095, 1109, 1126, 1135, 1154, 1156, 1160, 1176, 1186, 1199, 1228, 1230, 1244, 1264, 1273, 1299, 1307, 1312, 1318, 1342, 1349, 1357, 1361, 1371, 1382, 1400, 1415, 1430, 1433, 1436, 1450, 1477, 1483, 1490, 1496, 1498, 1503, 1508, 1510, 1511, 1517, 1523, 1528, 1538, 1591, 1635, 2290, 2928, 2933, 2945, 2949, 2956, 3011, 3032, 3044, 3061, 3076, 3080, 3087, 3096, 3109, 3125, 3137, 3137, 3148, 3157, 3172, 3207, 3540, 3597
Zero-point energy: 997 kJ/mol
Entropy at 298.15 K (vibrations below 60 cm^-1 counted as 60): 615.3 J/(mol K)
Rotational constants (GHz): 0.381, 0.234, 0.160

## CN(C)CN(C)[C@H]1C[C@H](C#N)C[C@@H](Nc2cnccn2)N1, C14H23N7

Vibrational wavenumbers, cm⁻¹: 26, 38, 50, 59, 65, 91, 103, 111, 146, 156, 172, 198, 235, 255, 261, 274, 282, 330, 356, 367, 391, 399, 409, 425, 438, 453, 487, 515, 517, 534, 549, 567, 596, 638, 671, 702, 733, 771, 780, 835, 845, 867, 883, 890, 917, 920, 940, 971, 979, 983, 1019, 1027, 1052, 1062, 1071, 1078, 1087, 1115, 1116, 1122, 1127, 1155, 1163, 1178, 1194, 1208, 1224, 1232, 1239, 1253, 1287, 1289, 1305, 1315, 1318, 1344, 1349, 1351, 1369, 1375, 1386, 1411, 1420, 1428, 1439, 1450, 1457, 1472, 1478, 1483, 1494, 1495, 1498, 1508, 1512, 1514, 1517, 1521, 1527, 1541, 1584, 1626, 2290, 2930, 2943, 2952, 2957, 2960, 2970, 3048, 3056, 3067, 3078, 3079, 3092, 3103, 3111, 3128, 3140, 3143, 3157, 3176, 3179, 3203, 3511, 3577
Zero-point energy: 998 kJ/mol
Entropy at 298.15 K (vibrations below 60 cm^-1 counted as 60): 609.3 J/(mol K)
Rotational constants (GHz): 0.330, 0.266, 0.174

## COC[C@H](C)CCc1ccccc1, C12H18O

Vibrational wavenumbers, cm⁻¹: 21, 42, 58, 82, 97, 169, 190, 212, 231, 246, 286, 360, 367, 395, 412, 461, 502, 566, 605, 629, 711, 751, 778, 794, 859, 889, 922, 932, 961, 977, 987, 996, 1004, 1018, 1034, 1051, 1082, 1116, 1140, 1161, 1171, 1180, 1182, 1197, 1199, 1230, 1241, 1266, 1283, 1325, 1338, 1354, 1372, 1392, 1402, 1408, 1425, 1480, 1484, 1487, 1497, 1499, 1502, 1512, 1514, 1532, 1534, 1632, 1654, 2974, 2990, 3010, 3028, 3032, 3035, 3039, 3043, 3081, 3090, 3108, 3119, 3137, 3167, 3168, 3184, 3193, 3206
Zero-point energy: 724 kJ/mol
Entropy at 298.15 K (vibrations below 60 cm^-1 counted as 60): 484.0 J/(mol K)
Rotational constants (GHz): 1.435, 0.418, 0.377